# Computed bond strengths of CN(C)CC(S)=C=O (gas phase, 298.15 K, machine-learned potential, ±1.9 kJ/mol)

bond: radicals formed | bond dissociation enthalpy (kJ/mol)
C-N: C[N]C + [CH2]C(S)=C=O | 295.2
S-H: CN(C)CC([S])=C=O + [H] | 298.7
C-C: [CH2]N(C)C + O=C=[C]S | 305.2
C-S: CN(C)C[C]=C=O + [SH] | 320.0
C-N: [CH3] + C[N]CC(S)=C=O | 333.1
C-H: CN(C)[CH]C(S)=C=O + [H] | 367.7
C-H: [CH2]N(C)CC(S)=C=O + [H] | 388.2